# Calculated reaction thermochemistry (gas phase, 298.15 K, ±1.5 to 5 kJ/mol)

reaction                                                                                                                        type                                             heat of reaction (kJ/mol)  ΔG (kJ/mol)
c1cc2cnncc2s1 + O[N+](=O)[O-] (nitric acid) -> O=[N+]([O-])c1nncc2sccc12 + O (water)                                            nitration of the aromatic ring with nitric acid  -106.0                     -100.5
c1cc2cnncc2s1 + O[N+](=O)[O-] (nitric acid) -> O=[N+]([O-])c1nncc2ccsc12 + O (water)                                            nitration of the aromatic ring with nitric acid  -111.6                     -105.4
CCc1ccc2ccc(C(C)=O)cc2n1 + O[N+](=O)[O-] (nitric acid) -> CCc1ccc2c([N+](=O)[O-])cc(C(C)=O)cc2n1 + O (water)                    nitration of the aromatic ring with nitric acid  -109.4                     -103.7
CCc1ccc2ccc(C(C)=O)cc2n1 + NO (hydroxylamine) -> CCc1ccc2ccc(C(C)=NO)cc2n1 + O (water)                                          oxime formation                                  -43.1                      -36.4
CC(C)c1ccccc1C(=O)C1CCCCC1B(O)O + ClCl (chlorine) -> CC(C)c1cc(Cl)ccc1C(=O)C1CCCCC1B(O)O + Cl (hydrogen chloride)               chlorination of the aromatic ring                -102.6                     -104.6
CC(C)c1ccccc1C(=O)C1CCCCC1B(O)O + O[N+](=O)[O-] (nitric acid) -> CC(C)c1c(C(=O)C2CCCCC2B(O)O)cccc1[N+](=O)[O-] + O (water)      nitration of the aromatic ring with nitric acid  -77.6                      -73.9
O=C(OCc1ncon1)c1ccccc1 + O (water) -> O=C(O)c1ccccc1 (benzoic acid) + OCc1ncon1                                                 hydrolysis of the C(=O)-O bond                   9.3                        1.7
O=C(OCc1ncon1)c1ccccc1 + ClCl (chlorine) -> O=C(OC(Cl)c1ncon1)c1ccccc1 + Cl (hydrogen chloride)                                 chlorination of a saturated carbon               -106.2                     -102.0
OCCCOC=CCl + O (water) -> OCCCOCC(O)Cl                                                                                          addition of water to the C=C bond                -50.6                      -1.4
OCCCOC=CCl + [H][H] (hydrogen) -> OCCCOCCCl                                                                                     hydrogenation of the C=C bond                    -120.2                     -82.6
CCC(NC(C)=O)NC(=O)c1ccccc1 + ClCl (chlorine) -> CC(=O)NC(NC(=O)c1ccccc1)C(C)Cl + Cl (hydrogen chloride)                         chlorination of a saturated carbon               -130.6                     -126.6
CCC(NC(C)=O)NC(=O)c1ccccc1 + C (methane) -> CCC(NC=O)NC(C)=O + Cc1ccccc1 (toluene)                                              exchange of groups with methane                  38.3                       23.9
CCN (ethylamine) + ClCl (chlorine) -> CC(N)Cl + Cl (hydrogen chloride)                                                          chlorination of a saturated carbon               -153.5                     -150.9
CCN (ethylamine) + C (methane) -> CC (ethane) + CN (methylamine)                                                                exchange of groups with methane                  18.8                       15.7
CC(CCl)CS(C)(=O)=O + O (water) -> CC(CO)CS(C)(=O)=O + Cl (hydrogen chloride)                                                    exchange of chlorine for hydroxyl                16.9                       21.2
CC(CCl)CS(C)(=O)=O -> C=C(C)CS(C)(=O)=O + Cl (hydrogen chloride)                                                                loss of hydrogen chloride                        52.2                       6.7
COC(=O)c1ccc2cc(C3CC3)oc2c1 + ClCl (chlorine) -> COC(=O)c1ccc2cc(C3CC3)oc2c1Cl + Cl (hydrogen chloride)                         chlorination of the aromatic ring                -95.0                      -92.4
COC(=O)c1ccc2cc(C3CC3)oc2c1 + O[N+](=O)[O-] (nitric acid) -> COC(=O)c1cc2oc(C3CC3)cc2cc1[N+](=O)[O-] + O (water)                nitration of the aromatic ring with nitric acid  -100.1                     -93.8
COC(=O)C=C(C)S + Br (hydrogen bromide) -> COC(=O)C(Br)C(C)S                                                                     addition of hydrogen bromide to the C=C bond     -31.4                      12.7
COC(=O)C=C(C)S + Cl (hydrogen chloride) -> COC(=O)CC(C)(S)Cl                                                                    addition of hydrogen chloride to the C=C bond    -30.0                      16.7
COC(=O)c1cccc2ccc(S(C)(=O)=O)cc12 + ClCl (chlorine) -> CS(=O)(=O)c1ccc2cccc(C(=O)OCCl)c2c1 + Cl (hydrogen chloride)             chlorination of a saturated carbon               -117.9                     -113.9
COC(=O)c1cccc2ccc(S(C)(=O)=O)cc12 + O[N+](=O)[O-] (nitric acid) -> COC(=O)c1cccc2ccc(S(C)(=O)=O)c([N+](=O)[O-])c12 + O (water)  nitration of the aromatic ring with nitric acid  -72.5                      -61.7
COC(=O)CCC(C)C=O + ClCl (chlorine) -> COC(=O)CCC(C=O)CCl + Cl (hydrogen chloride)                                               chlorination of a saturated carbon               -114.9                     -109.3
COC(=O)CCC(C)C=O + O (water) -> COC(=O)CCC(C)C(O)O                                                                              hydration of the carbonyl group                  -39.0                      14.9